Conformers (calculated, isolated molecules, atoms numbered as in the SMILES, hydrogens last, machine-learned potential, ±0.1 kcal/mol):

N#C[C@@](O)(Cc1ccc(Cl)cc1)C(N)=O:

| conformer | shape | relative energy (kcal/mol) |
| --- | --- | --- |
| 1 | C2-C3-O4-H16 -142°; C2-C3-C5-C6 61°; C3-C5-C6-C7 -84°; C2-C3-C13-N14 -32°; C3-C13-N14-H23 2°; hydrogen bond O4-H···O15 2.00 Å | 0.00 |
| 2 | C2-C3-O4-H16 -129°; C2-C3-C5-C6 174°; C3-C5-C6-C7 -100°; C2-C3-C13-N14 -49°; C3-C13-N14-H23 175°; hydrogen bond O4-H···O15 1.94 Å | 0.44 |
| 3 | C2-C3-O4-H16 -135°; C2-C3-C5-C6 -62°; C3-C5-C6-C7 -84°; C2-C3-C13-N14 -41°; C3-C13-N14-H23 178°; hydrogen bond O4-H···O15 1.97 Å | 0.88 |
| 4 | C2-C3-O4-H16 70°; C2-C3-C5-C6 -66°; C3-C5-C6-C7 -92°; C2-C3-C13-N14 119°; C3-C13-N14-H23 -179° | 1.08 |

N#C[C@@](O)(Cc1ccc(Cl)cc1)[C@@H]1CO1:

| conformer | shape | relative energy (kcal/mol) |
| --- | --- | --- |
| 1 | C2-C3-O4-H16 -78°; C2-C3-C5-C6 176°; C3-C5-C6-C7 -100°; C2-C3-C13-C14 154°; hydrogen bond O4-H···O15 2.16 Å | 0.00 |
| 2 | C2-C3-O4-H16 -76°; C2-C3-C5-C6 64°; C3-C5-C6-C7 -84°; C2-C3-C13-C14 155°; hydrogen bond O4-H···O15 2.17 Å | 0.23 |
| 3 | C2-C3-O4-H16 -76°; C2-C3-C5-C6 66°; C3-C5-C6-C7 96°; C2-C3-C13-C14 156°; hydrogen bond O4-H···O15 2.17 Å | 0.23 |
| 4 | C2-C3-O4-H16 -74°; C2-C3-C5-C6 -58°; C3-C5-C6-C7 94°; C2-C3-C13-C14 154°; hydrogen bond O4-H···O15 2.20 Å | 0.83 |
| 5 | C2-C3-O4-H16 -61°; C2-C3-C5-C6 175°; C3-C5-C6-C7 -98°; C2-C3-C13-C14 17° | 2.00 |

N#C[C@@](O)(Cc1ccc(Cl)cc1)[C@H]1CO1:

| conformer | shape | relative energy (kcal/mol) |
| --- | --- | --- |
| 1 | C2-C3-O4-H16 -67°; C2-C3-C5-C6 65°; C3-C5-C6-C7 96°; C2-C3-C13-C14 -12° | 0.00 |
| 2 | C2-C3-O4-H16 -161°; C2-C3-C5-C6 62°; C3-C5-C6-C7 96°; C2-C3-C13-C14 88°; hydrogen bond O4-H···O15 2.16 Å | 0.09 |
| 3 | C2-C3-O4-H16 -156°; C2-C3-C5-C6 -179°; C3-C5-C6-C7 84°; C2-C3-C13-C14 80°; hydrogen bond O4-H···O15 2.11 Å | 0.57 |
| 4 | C2-C3-O4-H16 -70°; C2-C3-C5-C6 174°; C3-C5-C6-C7 75°; C2-C3-C13-C14 -13° | 0.84 |
| 5 | C2-C3-O4-H16 -155°; C2-C3-C5-C6 -60°; C3-C5-C6-C7 92°; C2-C3-C13-C14 84°; hydrogen bond O4-H···O15 2.10 Å | 0.98 |

N#C[C@@](O)(Cc1ccc(Cl)cc1)OC(F)(F)F:

| conformer | shape | relative energy (kcal/mol) |
| --- | --- | --- |
| 1 | C2-C3-O4-H18 167°; C2-C3-C5-C6 -172°; C3-C5-C6-C7 93°; C2-C3-O13-C14 78°; C3-O13-C14-F15 -164° | 0.00 |
| 2 | C2-C3-O4-H18 -54°; C2-C3-C5-C6 58°; C3-C5-C6-C7 87°; C2-C3-O13-C14 44°; C3-O13-C14-F15 -81° | 0.37 |
| 3 | C2-C3-O4-H18 -51°; C2-C3-C5-C6 -59°; C3-C5-C6-C7 96°; C2-C3-O13-C14 46°; C3-O13-C14-F15 38° | 0.63 |
| 4 | C2-C3-O4-H18 -43°; C2-C3-C5-C6 61°; C3-C5-C6-C7 -89°; C2-C3-O13-C14 79°; C3-O13-C14-F15 -156° | 1.02 |
| 5 | C2-C3-O4-H18 -56°; C2-C3-C5-C6 178°; C3-C5-C6-C7 85°; C2-C3-O13-C14 48°; C3-O13-C14-F15 -84° | 1.30 |

N#C[C@@](O)(Cc1ccc(F)cc1)C(F)F:

| conformer | shape | relative energy (kcal/mol) |
| --- | --- | --- |
| 1 | C2-C3-O4-H16 72°; C2-C3-C5-C6 -67°; C3-C5-C6-C7 87°; C2-C3-C13-F14 -177° | 0.00 |
| 2 | C2-C3-O4-H16 -64°; C2-C3-C5-C6 64°; C3-C5-C6-C7 97°; C2-C3-C13-F14 68° | 0.03 |
| 3 | C2-C3-O4-H16 -61°; C2-C3-C5-C6 174°; C3-C5-C6-C7 -102°; C2-C3-C13-F14 -58° | 0.18 |
| 4 | C2-C3-O4-H16 -63°; C2-C3-C5-C6 -58°; C3-C5-C6-C7 95°; C2-C3-C13-F14 68° | 1.05 |

N#C[C@@](O)(Cc1ccc(F)cc1)C(N)=O:

| conformer | shape | relative energy (kcal/mol) |
| --- | --- | --- |
| 1 | C2-C3-O4-H16 -142°; C2-C3-C5-C6 62°; C3-C5-C6-C7 95°; C2-C3-C13-N14 -31°; C3-C13-N14-H23 -176°; hydrogen bond O4-H···O15 2.01 Å | 0.00 |
| 2 | C2-C3-O4-H16 -129°; C2-C3-C5-C6 175°; C3-C5-C6-C7 81°; C2-C3-C13-N14 -49°; C3-C13-N14-H23 175°; hydrogen bond O4-H···O15 1.94 Å | 0.42 |
| 3 | C2-C3-O4-H16 -134°; C2-C3-C5-C6 -62°; C3-C5-C6-C7 -84°; C2-C3-C13-N14 -42°; C3-C13-N14-H23 178°; hydrogen bond O4-H···O15 1.96 Å | 0.87 |